# Conformers of C1CCNC[C@H](CCC[C@@]23CCC[C@@H]2CNCC3)CC1, calculated (gas phase, atoms numbered as in the SMILES, hydrogens last, machine-learned potential, ±0.004 eV)

{"conformer": "1", "shape": "C5-C6-C7-C8 177°; C6-C7-C8-C9 -58°; C7-C8-C9-C10 -170°; C8-C9-C10-C11 65°; C9 on C10 axial; C11 on C10 equatorial; C13 on C14 axial", "energy_above_the_lowest_ev": 0.000}
{"conformer": "2", "shape": "C5-C6-C7-C8 57°; C6-C7-C8-C9 59°; C7-C8-C9-C10 177°; C8-C9-C10-C11 -50°", "energy_above_the_lowest_ev": 0.022}
{"conformer": "3", "shape": "C5-C6-C7-C8 -68°; C6-C7-C8-C9 178°; C7-C8-C9-C10 -172°; C8-C9-C10-C11 -53°; C9 on C10 axial; C11 on C10 equatorial; C13 on C14 axial", "energy_above_the_lowest_ev": 0.033}
{"conformer": "4", "shape": "C5-C6-C7-C8 67°; C6-C7-C8-C9 -167°; C7-C8-C9-C10 -61°; C8-C9-C10-C11 79°; C9 on C10 axial; C11 on C10 equatorial; C13 on C14 axial", "energy_above_the_lowest_ev": 0.034}
{"conformer": "5", "shape": "C5-C6-C7-C8 65°; C6-C7-C8-C9 -179°; C7-C8-C9-C10 178°; C8-C9-C10-C11 177°; C9 on C10 axial; C11 on C10 equatorial; C13 on C14 axial", "energy_above_the_lowest_ev": 0.070}